Computed isomers (gas phase, 298.15 K):

C11H8ClF3O3 (±0.012 eV):

isomer: relative enthalpy (eV)
O=C1OC[C@@H](OC(F)(F)F)[C@H]1c1ccc(Cl)cc1: 0.015
O=C1OC[C@@H](OC(F)(F)F)[C@@H]1c1ccc(Cl)cc1: 0.000

C21H21NO2 (±0.04 eV):

C[C@@H](c1ccccc1)[C@@H](Cc1ccccn1)Oc1cccc(O)c1: 1.276
CC(=O)Nc1ccc(CCc2ccc3ccccc3c2C)c(O)c1: 0.000
C#Cc1c(CO[C@@H]2CCC[C@@H](OC)C2)ccc2cc(C#N)ccc12: 3.243
COc1cc([C@@H](C)CCC(=O)c2ccc3ccccc3c2)ccn1: 0.794
C#Cc1cccc(C)c1C(=O)N(CO)[C@@H]1CCc2ccccc2C1: 2.098

C10H7F5O (±0.011 eV):

FC(F)/C=C\c1cccc(OC(F)(F)F)c1: 0.065
FC(F)/C=C/c1cccc(OC(F)(F)F)c1: 0.000

C8H16N2O4S (±0.011 eV):

CS(=O)(=O)[C@@H]1C[C@H](C(=O)O)CC[C@H]1NN: 0.100
CS(=O)(=O)[C@@H]1C[C@H](C(=O)O)CC[C@@H]1NN: 0.065
CS(=O)(=O)[C@@H]1C[C@@H](C(=O)O)CC[C@H]1NN: 0.037
CS(=O)(=O)[C@@H]1C[C@@H](C(=O)O)CC[C@@H]1NN: 0.000